# Computed geometry and vibrations (isolated molecules, Å, at the energy minimum)

## CCC=C=COC, C6H10O

17
CCC=C=COC
C -0.0812 1.4219 1.5721
C 0.9396 1.7076 0.4855
C 1.2881 0.5133 -0.3636
C 0.7739 -0.6839 -0.2215
C 0.2810 -1.8856 -0.0306
O -0.8424 -2.4004 -0.6075
C -1.5048 -1.5097 -1.4855
H -0.2925 2.3217 2.1471
H 0.2823 0.6551 2.2543
H -1.0160 1.0621 1.1437
H 1.8625 2.0908 0.9282
H 0.5775 2.5009 -0.1737
H 2.0225 0.6789 -1.1469
H 0.7502 -2.6015 0.6282
H -2.3690 -2.0425 -1.8672
H -0.8488 -1.2187 -2.3075
H -1.8230 -0.6100 -0.9551

Harmonic vibrations (cm^-1): 66, 91, 110, 184, 206, 258, 309, 354, 404, 573, 701, 734, 821, 865, 904, 946, 1012, 1096, 1104, 1127, 1184, 1206, 1247, 1293, 1336, 1371, 1417, 1452, 1482, 1493, 1494, 1502, 1508, 1511, 2016, 3022, 3026, 3044, 3056, 3088, 3119, 3120, 3125, 3159, 3202
Zero-point energy: 92.0 kcal/mol
Entropy at 298.15 K (vibrations below 60 cm^-1 counted as 60): 379.2 J/(mol K)
Rotational constants (GHz): 4.994, 1.361, 1.303

## CCC=C=CS(C)(=O)=O, C6H10O2S

19
CCC=C=CS(C)(=O)=O
C 1.6529 -1.8356 -1.0256
C 1.4342 -2.1685 0.4400
C 0.7984 -1.0533 1.2260
C 0.5266 0.1225 0.7298
C 0.2055 1.2597 0.1727
S -1.3195 1.3998 -0.7028
C -2.3499 2.3172 0.4001
O -1.0646 2.2225 -1.8485
O -1.8873 0.0945 -0.8525
H 0.7083 -1.5865 -1.5076
H 2.3206 -0.9822 -1.1379
H 2.0938 -2.6822 -1.5476
H 2.3785 -2.4322 0.9213
H 0.7898 -3.0448 0.5358
H 0.5408 -1.2415 2.2624
H 0.8431 2.1328 0.1410
H -3.2887 2.4736 -0.1268
H -1.8754 3.2701 0.6176
H -2.5071 1.7342 1.3027

Harmonic vibrations (cm^-1): 32, 55, 80, 140, 178, 214, 270, 285, 322, 356, 376, 406, 505, 548, 643, 684, 751, 789, 810, 869, 879, 975, 980, 1007, 1094, 1107, 1130, 1177, 1245, 1294, 1351, 1363, 1380, 1408, 1431, 1461, 1462, 1486, 1506, 1513, 2016, 3036, 3045, 3060, 3070, 3122, 3130, 3154, 3165, 3177, 3187
Zero-point energy: 95.4 kcal/mol
Entropy at 298.15 K (vibrations below 60 cm^-1 counted as 60): 425.3 J/(mol K)
Rotational constants (GHz): 2.906, 0.771, 0.718

## CCC=C=C[Si](C)(C)C, C8H16Si

25
CCC=C=C[Si](C)(C)C
C 0.2061 2.3726 2.0255
C -0.6745 3.0208 0.9710
C -0.5774 2.3743 -0.3873
C 0.1951 1.3549 -0.6697
C 0.9163 0.2897 -0.9191
Si 0.2299 -1.4286 -0.6727
C 1.3045 -2.3302 0.5612
C 0.2591 -2.3426 -2.3013
C -1.5150 -1.2870 -0.0338
H 1.2558 2.4192 1.7380
H -0.0522 1.3220 2.1567
H 0.0910 2.8747 2.9846
H -0.4194 4.0787 0.8724
H -1.7190 2.9930 1.2912
H -1.1861 2.7904 -1.1827
H 1.9372 0.4337 -1.2664
H 1.3209 -1.8088 1.5190
H 0.9362 -3.3428 0.7344
H 2.3329 -2.4070 0.2050
H -0.3731 -1.8480 -3.0393
H -0.0994 -3.3662 -2.1810
H 1.2709 -2.3901 -2.7064
H -2.1398 -0.7186 -0.7231
H -1.5394 -0.7792 0.9311
H -1.9605 -2.2749 0.0928

Harmonic vibrations (cm^-1): 22, 50, 70, 124, 142, 146, 161, 170, 186, 196, 219, 250, 257, 305, 370, 452, 610, 625, 648, 676, 697, 703, 714, 771, 784, 802, 862, 864, 867, 882, 885, 1003, 1091, 1105, 1128, 1225, 1287, 1287, 1294, 1295, 1362, 1399, 1425, 1456, 1458, 1460, 1467, 1470, 1476, 1493, 1502, 1508, 1996, 3026, 3026, 3027, 3029, 3041, 3056, 3106, 3108, 3110, 3112, 3113, 3115, 3115, 3117, 3122, 3145
Zero-point energy: 134.5 kcal/mol
Entropy at 298.15 K (vibrations below 60 cm^-1 counted as 60): 481.3 J/(mol K)
Rotational constants (GHz): 2.272, 0.683, 0.642

## CCCC=C=CF, C6H9F

16
CCCC=C=CF
C 0.1163 2.0813 -1.5700
C 0.3640 1.3062 -0.2850
C 0.2918 -0.2030 -0.5053
C 0.5892 -0.9691 0.7509
C -0.2513 -1.7781 1.3439
C -1.1141 -2.5457 1.9487
F -1.2041 -3.8681 1.6849
H 0.1749 3.1556 -1.4028
H -0.8716 1.8582 -1.9735
H 0.8524 1.8188 -2.3301
H -0.3694 1.5899 0.4719
H 1.3454 1.5630 0.1204
H 1.0204 -0.4846 -1.2705
H -0.6940 -0.4816 -0.8779
H 1.5688 -0.8212 1.1963
H -1.8188 -2.2216 2.6982

Harmonic vibrations (cm^-1): 50, 79, 118, 179, 234, 252, 314, 440, 520, 617, 750, 769, 859, 895, 915, 964, 1057, 1076, 1123, 1146, 1193, 1260, 1295, 1330, 1338, 1390, 1419, 1461, 1488, 1501, 1508, 1516, 2038, 3027, 3035, 3037, 3068, 3093, 3112, 3118, 3130, 3222
Zero-point energy: 84.3 kcal/mol
Entropy at 298.15 K (vibrations below 60 cm^-1 counted as 60): 377.0 J/(mol K)
Rotational constants (GHz): 10.471, 0.821, 0.812

## CCCC=C=C[SiH3], C6H12Si

19
CCCC=C=C[SiH3]
C -1.3624 1.4400 0.7107
C -2.2019 0.1783 0.5767
C -1.3533 -1.0938 0.5429
C -0.4928 -1.1711 -0.6899
C 0.8153 -1.1532 -0.6779
C 2.1238 -1.0799 -0.6489
Si 2.9836 0.5630 -0.7134
H -1.9875 2.3314 0.7270
H -0.7822 1.4189 1.6342
H -0.6605 1.5333 -0.1171
H -2.9013 0.1104 1.4119
H -2.8063 0.2289 -0.3323
H -2.0082 -1.9670 0.5722
H -0.7175 -1.1357 1.4288
H -0.9963 -1.2269 -1.6499
H 2.6941 -2.0024 -0.5870
H 1.9663 1.6290 -0.7376
H 3.8541 0.7351 0.4672
H 3.8329 0.6619 -1.9176

Harmonic vibrations (cm^-1): 44, 70, 92, 124, 167, 207, 249, 319, 414, 446, 543, 603, 636, 739, 781, 785, 856, 886, 907, 945, 955, 958, 976, 1067, 1100, 1108, 1150, 1228, 1254, 1294, 1351, 1377, 1417, 1422, 1488, 1496, 1506, 1514, 2001, 2245, 2248, 2267, 3030, 3035, 3036, 3071, 3085, 3110, 3121, 3125, 3138
Zero-point energy: 98.6 kcal/mol
Entropy at 298.15 K (vibrations below 60 cm^-1 counted as 60): 406.7 J/(mol K)
Rotational constants (GHz): 3.624, 0.994, 0.822

## CN(C)C=C=CCC1CCC1, C10H17N

28
CN(C)C=C=CCC1CCC1
C 1.2480 -3.8464 0.2961
N 0.9111 -2.7238 1.1527
C -0.4768 -2.3314 1.0411
C 1.8236 -1.6627 1.0611
C 1.5198 -0.3822 1.0308
C 1.2463 0.8981 1.0771
C 1.0165 1.7684 -0.1284
C -0.4279 2.2236 -0.2204
C -1.5111 1.1760 -0.5631
C -2.2204 2.2565 -1.4090
C -0.8810 3.0233 -1.4628
H 2.2916 -4.1174 0.4437
H 1.0937 -3.6206 -0.7675
H 0.6286 -4.7007 0.5631
H -1.1063 -3.2021 1.2121
H -0.7032 -1.5761 1.7905
H -0.7096 -1.9110 0.0527
H 2.8630 -1.9689 1.0446
H 1.1359 1.3792 2.0468
H 1.6688 2.6453 -0.0750
H 1.2807 1.2155 -1.0317
H -0.7115 2.7616 0.6879
H -1.0896 0.3932 -1.1961
H -2.0601 0.7131 0.2541
H -2.9593 2.7968 -0.8192
H -2.6717 1.9521 -2.3504
H -0.9033 4.1089 -1.3947
H -0.2960 2.7320 -2.3363

Harmonic vibrations (cm^-1): 35, 54, 60, 99, 131, 173, 182, 241, 251, 269, 336, 349, 397, 411, 435, 528, 614, 640, 757, 784, 809, 865, 878, 905, 911, 937, 964, 979, 988, 1062, 1072, 1078, 1124, 1129, 1140, 1164, 1183, 1198, 1218, 1243, 1255, 1260, 1266, 1274, 1288, 1319, 1344, 1358, 1391, 1444, 1459, 1480, 1483, 1487, 1488, 1491, 1499, 1510, 1517, 1528, 2011, 2966, 2969, 3020, 3036, 3048, 3054, 3066, 3076, 3082, 3088, 3102, 3111, 3114, 3128, 3130, 3136, 3158
Zero-point energy: 157.3 kcal/mol
Entropy at 298.15 K (vibrations below 60 cm^-1 counted as 60): 463.3 J/(mol K)
Rotational constants (GHz): 2.104, 0.489, 0.429